## Computed electron affinities of radicals (isolated molecules, 298.15 K, machine-learned potential, ±0.4 kcal/mol)

radical: anion; electron affinity (kcal/mol)
- CSc1nc([O])cs1: CSc1nc([O-])cs1; 50.1
- C=C(C)C[NH]: C=C(C)C[NH-]; 20.0
- C=CC1CCCCC1[S]: C=CC1CCCCC1[S-]; 51.2
- [S]C1C=CCC=C1: [S-]C1C=CCC=C1; 51.3